**Conformers, calculated (gas phase, atoms numbered as in the SMILES, hydrogens last, ±0.1 kcal/mol)**

C1C[C@@H]2CNCC[C@@H]3CCN[C@@H]3[C@@H]2C1

| conformer | shape | relative energy (kcal/mol) |
| --- | --- | --- |
| 1 | differs in other angles | 0.00 |
| 2 | differs in other angles | 0.53 |
| 3 | differs in other angles | 0.91 |
| 4 | differs in other angles | 1.04 |
| 5 | differs in other angles | 5.96 |

C1C[C@@H]2CNCC[C@@H]3CCN[C@H]3[C@@H]2C1

| conformer | shape | relative energy (kcal/mol) |
| --- | --- | --- |
| 1 | differs in other angles | 0.00 |
| 2 | differs in other angles | 0.69 |
| 3 | differs in other angles | 0.94 |
| 4 | differs in other angles | 3.25 |
| 5 | differs in other angles | 3.38 |